Calculated vibrations (isolated molecules, harmonic)

c1ccc2c(Oc3ccc4ccncc4c3)cccc2c1, C19H13NO

Frequencies (harmonic, cm-1): 20, 30, 50, 104, 133, 172, 182, 223, 253, 273, 313, 390, 406, 420, 464, 471, 477, 478, 504, 517, 538, 552, 574, 610, 657, 658, 665, 719, 748, 759, 782, 789, 799, 802, 811, 817, 854, 870, 879, 893, 915, 931, 948, 974, 978, 981, 988, 988, 1000, 1033, 1057, 1059, 1095, 1149, 1160, 1162, 1175, 1184, 1212, 1233, 1235, 1260, 1278, 1291, 1294, 1367, 1373, 1387, 1414, 1426, 1432, 1456, 1474, 1485, 1498, 1542, 1550, 1619, 1624, 1634, 1643, 1675, 1679, 3146, 3178, 3180, 3182, 3185, 3189, 3195, 3198, 3198, 3202, 3206, 3210, 3211
Zero-point energy: 700 kJ/mol
Entropy at 298.15 K (vibrations below 60 cm^-1 counted as 60): 512.2 J/(mol K)
Rotational constants (GHz): 0.616, 0.183, 0.176

CC(C)(C)/C(O)=C/C(=O)CC(N)=O, C9H15NO3

Frequencies (harmonic, cm-1): 23, 35, 52, 100, 127, 157, 217, 220, 268, 278, 293, 315, 324, 354, 372, 379, 403, 434, 480, 527, 541, 580, 618, 685, 737, 751, 800, 830, 896, 921, 950, 955, 962, 963, 971, 982, 1053, 1055, 1120, 1165, 1174, 1219, 1245, 1262, 1307, 1334, 1374, 1383, 1398, 1404, 1430, 1463, 1477, 1486, 1497, 1501, 1509, 1512, 1531, 1614, 1645, 1665, 1771, 3036, 3037, 3040, 3059, 3111, 3112, 3117, 3118, 3136, 3139, 3155, 3161, 3255, 3561, 3712
Zero-point energy: 621 kJ/mol
Entropy at 298.15 K (vibrations below 60 cm^-1 counted as 60): 491.8 J/(mol K)
Rotational constants (GHz): 1.754, 0.353, 0.327

CO[C@H]1Cc2nc(C(C)(C)C)ccc2N1, C12H18N2O

Frequencies (harmonic, cm-1): 40, 48, 94, 114, 150, 183, 206, 236, 264, 273, 291, 303, 327, 328, 357, 386, 396, 423, 437, 460, 510, 529, 600, 613, 657, 711, 775, 776, 836, 843, 854, 880, 936, 948, 956, 957, 963, 981, 1024, 1049, 1053, 1114, 1119, 1135, 1144, 1187, 1193, 1209, 1232, 1237, 1246, 1269, 1282, 1310, 1332, 1359, 1391, 1395, 1396, 1424, 1444, 1462, 1475, 1481, 1483, 1489, 1497, 1499, 1503, 1506, 1512, 1518, 1532, 1640, 1657, 3002, 3025, 3026, 3030, 3032, 3059, 3062, 3097, 3099, 3105, 3106, 3127, 3128, 3130, 3147, 3188, 3220, 3591
Zero-point energy: 751 kJ/mol
Entropy at 298.15 K (vibrations below 60 cm^-1 counted as 60): 495.8 J/(mol K)
Rotational constants (GHz): 1.391, 0.320, 0.293

Nc1nc(=O)[nH]cc1-c1ccncc1, C9H8N4O

Frequencies (harmonic, cm-1): 56, 58, 98, 152, 202, 267, 287, 364, 374, 390, 402, 429, 524, 548, 574, 588, 610, 637, 676, 724, 761, 767, 784, 792, 843, 893, 939, 946, 985, 1006, 1008, 1037, 1093, 1106, 1117, 1199, 1242, 1246, 1262, 1319, 1351, 1365, 1439, 1451, 1487, 1532, 1567, 1596, 1639, 1644, 1710, 1778, 3175, 3177, 3196, 3200, 3207, 3595, 3633, 3728
Zero-point energy: 441 kJ/mol
Entropy at 298.15 K (vibrations below 60 cm^-1 counted as 60): 436.0 J/(mol K)
Rotational constants (GHz): 1.974, 0.396, 0.347

O[C@@H](C1CCC1)[C@H](O)C[SiH3], C7H16O2Si

Frequencies (harmonic, cm-1): 45, 75, 88, 114, 143, 148, 194, 226, 245, 276, 310, 414, 420, 447, 467, 546, 617, 657, 660, 784, 796, 805, 842, 892, 910, 941, 949, 961, 966, 978, 986, 1013, 1046, 1079, 1119, 1123, 1145, 1191, 1206, 1213, 1236, 1243, 1262, 1266, 1275, 1292, 1306, 1325, 1385, 1407, 1412, 1437, 1465, 1483, 1490, 1518, 2233, 2249, 2267, 2994, 3034, 3044, 3052, 3062, 3073, 3074, 3090, 3114, 3116, 3136, 3794, 3848
Zero-point energy: 580 kJ/mol
Entropy at 298.15 K (vibrations below 60 cm^-1 counted as 60): 456.6 J/(mol K)
Rotational constants (GHz): 2.083, 0.563, 0.501

COCC[C@](O)(CC#N)OC, C7H13NO3

Frequencies (harmonic, cm-1): 47, 68, 85, 111, 139, 166, 204, 210, 246, 277, 298, 336, 376, 381, 413, 445, 524, 568, 642, 670, 759, 842, 884, 963, 974, 988, 1057, 1098, 1114, 1141, 1162, 1170, 1187, 1192, 1223, 1235, 1272, 1295, 1303, 1346, 1389, 1427, 1464, 1469, 1476, 1478, 1488, 1501, 1512, 1514, 1522, 1530, 2301, 3008, 3013, 3027, 3057, 3067, 3072, 3084, 3104, 3114, 3133, 3147, 3151, 3679
Zero-point energy: 533 kJ/mol
Entropy at 298.15 K (vibrations below 60 cm^-1 counted as 60): 460.2 J/(mol K)
Rotational constants (GHz): 1.972, 0.647, 0.594